Torsional profiles of COC(=O)N1C(=O)CC(=O)NC1=O (calculated, gas phase, the rest relaxed at each angle, atoms numbered as in the SMILES, hydrogens last, ±0.4 kJ/mol):

C1-O2-C3-O4 angle (degrees): torsional energy (kJ/mol)
0: 0.0
15: 2.4
30: 9.6
45: 19.3
60: 30.5
75: 43.4
90: 54.4
105: 52.0
120: 45.7
135: 38.2
150: 30.5
165: 25.5
180: 23.8
195: 25.5
210: 30.5
225: 38.2
240: 45.7
255: 52.0
270: 54.4
285: 43.4
300: 30.5
315: 19.3
330: 9.6
345: 2.4